Enthalpies of isomers of C14H20N2S2 (computed, isolated molecules, 298.15 K, from a machine-learned potential, ±1.2 kJ/mol):

isomer: relative enthalpy (kJ/mol)
- C(=N/[C@@H]1CS[C@H]2CCCCC[C@@H]2C1)/c1nccs1: 0
- C(=N/[C@@H]1CS[C@@H]2CCCCC[C@@H]2C1)/c1nccs1: 4
- C(=N/[C@@H]1CS[C@@H]2CCCCC[C@H]2C1)/c1nccs1: 15
- C(=N/[C@@H]1CS[C@H]2CCCCC[C@H]2C1)/c1nccs1: 18